Reaction thermochemistry, calculated (gas phase, 298.15 K, from a machine-learned potential, ±4 kJ/mol):

reaction: type, reaction enthalpy (kJ/mol), ΔG (kJ/mol)
- CN(C)c1ccc2ccc(C3CC3)nc2c1 + hydrogen ([H][H]) -> CCCc1ccc2ccc(N(C)C)cc2n1: opening of the three-membered ring with hydrogen, -142, -110
- CN(C)c1ccc2ccc(C3CC3)nc2c1 + chlorine (ClCl) -> CN(C)c1ccc2ccc(C3(Cl)CC3)nc2c1 + hydrogen chloride (Cl): chlorination of a saturated carbon, -119, -113
- CN(C)c1ccc2ccc(C3CC3)nc2c1 + chlorine (ClCl) -> CN(C)c1ccc2ccc(C3CC3)nc2c1Cl + hydrogen chloride (Cl): chlorination of the aromatic ring, -104, -99
- CN(C)c1ccc2ccc(C3CC3)nc2c1 + nitric acid (O[N+](=O)[O-]) -> CN(C)c1cc([N+](=O)[O-])c2ccc(C3CC3)nc2c1 + water (O): nitration of the aromatic ring with nitric acid, -118, -112